**Reaction enthalpies from bond strengths, computed (gas phase, 298.15 K, bond dissociation enthalpies in kJ/mol, ±2 kJ/mol)**

CN(C)C=CP(C)C + hydrogen ([H][H]) → dimethylamine (CNC) + C=CP(C)C
Broken: N-C in CN(C)C=CP(C)C 404.6, H-H in hydrogen ([H][H]) 435.4
Formed: N-H in dimethylamine (CNC) 392.6, C-H in C=CP(C)C 456.8
ΔH = 840.0 - 849.4 = -9.4 kJ/mol

CN(C)C=CS(C)=O + ammonia (N) → CS(=O)C=CN + dimethylamine (CNC)
Broken: C-N in CN(C)C=CS(C)=O 408.5, N-H in ammonia (N) 448.6
Formed: C-N in CS(=O)C=CN 444.5, N-H in dimethylamine (CNC) 392.6
ΔH = 857.1 - 837.1 = 20.0 kJ/mol